## Proton affinities, computed (gas phase, 298.15 K, from a machine-learned potential, ±2 kJ/mol)

### N#Cc1ccc(CC(Cl)CCl)cc1

| ion formed | atom | proton affinity (kJ/mol) |
| --- | --- | --- |
| [NH+]#Cc1ccc(CC(Cl)CCl)cc1 | N | 819 |

### CN(C)CC(C)(C)N(C)C

| ion formed | atom | proton affinity (kJ/mol) |
| --- | --- | --- |
| CN(C)CC(C)(C)[NH+](C)C | N | 1017 |
| CN(C)C(C)(C)C[NH+](C)C | N | 1009 |

### CCC=CC(=O)OCCO

| ion formed | atom | proton affinity (kJ/mol) |
| --- | --- | --- |
| CCC=CC(=[OH+])OCCO | O | 895 |
| CCC=CC(=O)[OH+]CCO | O | 791 |

### C[Si](C)(C)C1CCCC2SCCC21

| ion formed | atom | proton affinity (kJ/mol) |
| --- | --- | --- |
| C[Si](C)(C)C1CCCC2[SH+]CCC21 | S | 881 |

### CCCNCC=O

| ion formed | atom | proton affinity (kJ/mol) |
| --- | --- | --- |
| CCC[NH2+]CC=O | N | 936 |

### CSC1CCCC(CN)C1

| ion formed | atom | proton affinity (kJ/mol) |
| --- | --- | --- |
| CSC1CCCC(C[NH3+])C1 | N | 957 |
| C[SH+]C1CCCC(CN)C1 | S | 877 |

### OCC[SiH2]OCc1ccc(Cl)cc1

| ion formed | atom | proton affinity (kJ/mol) |
| --- | --- | --- |
| OCC[SiH2][OH+]Cc1ccc(Cl)cc1 | O | 881 |

### O=C(B(O)O)C1CC1

| ion formed | atom | proton affinity (kJ/mol) |
| --- | --- | --- |
| OB(O)C(=[OH+])C1CC1 | O | 864 |

### CCC1CC(C=O)CO1

| ion formed | atom | proton affinity (kJ/mol) |
| --- | --- | --- |
| CCC1CC(C=O)C[OH+]1 | O | 852 |
| CCC1CC(C=[OH+])CO1 | O | 840 |

### COCCO[SiH2]C(=O)O

| ion formed | atom | proton affinity (kJ/mol) |
| --- | --- | --- |
| COCCO[SiH2]C(O)=[OH+] | O | 895 |
| C[OH+]CCO[SiH2]C(=O)O | O | 895 |
| COCC[OH+][SiH2]C(=O)O | O | 826 |

### N#CCC(=O)OCCO

| ion formed | atom | proton affinity (kJ/mol) |
| --- | --- | --- |
| N#CCC(=[OH+])OCCO | O | 824 |
| [NH+]#CCC(=O)OCCO | N | 792 |
| N#CCC(=O)[OH+]CCO | O | 725 |